Computed proton affinities (gas phase, 298.15 K, ±0.6 kcal/mol)

CC(=O)CC#CCCO:

ion formed: atom; proton affinity (kcal/mol)
CC(=[OH+])CC#CCCO: O; 211.4
CC(=O)CC#CCC[OH2+]: O; 210.8

COC(=O)CNC(=O)NCc1ccccc1:

COC(=O)CNC(=[OH+])NCc1ccccc1: O; 223.2